## Bond strengths (computed, isolated molecules, 298.15 K, machine-learned potential, ±0.6 kcal/mol)

### C[Si](C)(C)C1CCC1F

bond	radicals formed	bond dissociation enthalpy (kcal/mol)
C-F	C[Si](C)(C)C1[CH]CC1 + [F]	114.7
C-H	[CH2][Si](C)(C)C1CCC1F + [H]	100.4
C-H	C[Si](C)(C)C1C[CH]C1F + [H]	99.8
C-H	C[Si](C)(C)C1[CH]CC1F + [H]	97.5
C-H	C[Si](C)(C)C1CC[C]1F + [H]	97.5
C-H	C[Si](C)(C)[C]1CCC1F + [H]	96.2
C-Si	[CH3] + C[Si](C)C1CCC1F	91.7
C-Si	C[Si](C)C + FC1[CH]CC1	90.7

### C[Si](C)(C)C1CCC1S

bond	radicals formed	bond dissociation enthalpy (kcal/mol)
C-H	[CH2][Si](C)(C)C1CCC1S + [H]	101.2
C-H	C[Si](C)(C)C1C[CH]C1S + [H]	99.6
C-H	C[Si](C)(C)C1[CH]CC1S + [H]	99.1
C-H	C[Si](C)(C)[C]1CCC1S + [H]	94.7
C-H	C[Si](C)(C)C1CC[C]1S + [H]	92.7
C-Si	[CH3] + C[Si](C)C1CCC1S	92.5
C-Si	C[Si](C)C + SC1[CH]CC1	89.8
S-H	C[Si](C)(C)C1CCC1[S] + [H]	86.9
C-S	C[Si](C)(C)C1[CH]CC1 + [SH]	75.1

### C[Si](C)(C)C1CCC1c1ccc(F)cc1

bond	radicals formed	bond dissociation enthalpy (kcal/mol)
C-F	C[Si](C)(C)C1CCC1c1cc[c]cc1 + [F]	126.7
C-H	C[Si](C)(C)C1CCC1c1c[c]c(F)cc1 + [H]	114.9
C-H	C[Si](C)(C)C1CCC1c1[c]cc(F)cc1 + [H]	112.8
C-C	C[Si](C)(C)C1[CH]CC1 + Fc1cc[c]cc1	103.3
C-H	[CH2][Si](C)(C)C1CCC1c1ccc(F)cc1 + [H]	101.1
C-H	C[Si](C)(C)C1C[CH]C1c1ccc(F)cc1 + [H]	100.0
C-H	C[Si](C)(C)C1[CH]CC1c1ccc(F)cc1 + [H]	98.3
C-H	C[Si](C)(C)[C]1CCC1c1ccc(F)cc1 + [H]	94.7
C-Si	[CH3] + C[Si](C)C1CCC1c1ccc(F)cc1	92.4
C-Si	C[Si](C)C + Fc1ccc(C2[CH]CC2)cc1	90.3
C-H	C[Si](C)(C)C1CC[C]1c1ccc(F)cc1 + [H]	84.2

### C[Si](C)(C)C1CCC1c1cccs1

bond	radicals formed	bond dissociation enthalpy (kcal/mol)
C-H	C[Si](C)(C)C1CCC1c1cc[c]s1 + [H]	117.4
C-H	C[Si](C)(C)C1CCC1c1[c]ccs1 + [H]	115.3
C-H	C[Si](C)(C)C1CCC1c1c[c]cs1 + [H]	115.2
C-C	C[Si](C)(C)C1[CH]CC1 + [c]1cccs1	108.4
C-H	[CH2][Si](C)(C)C1CCC1c1cccs1 + [H]	101.1
C-H	C[Si](C)(C)C1C[CH]C1c1cccs1 + [H]	100.4
C-H	C[Si](C)(C)C1[CH]CC1c1cccs1 + [H]	98.9
C-H	C[Si](C)(C)[C]1CCC1c1cccs1 + [H]	95.3
C-Si	[CH3] + C[Si](C)C1CCC1c1cccs1	92.4
C-Si	C[Si](C)C + [CH]1CCC1c1cccs1	90.7
C-H	C[Si](C)(C)C1CC[C]1c1cccs1 + [H]	82.4

### Cc1ccc(C2CCC2C(F)(F)F)cc1

bond	radicals formed	bond dissociation enthalpy (kcal/mol)
C-F	Cc1ccc(C2CCC2[C](F)F)cc1 + [F]	127.0
C-H	Cc1[c]cc(C2CCC2C(F)(F)F)cc1 + [H]	112.4
C-H	Cc1c[c]c(C2CCC2C(F)(F)F)cc1 + [H]	111.7
C-C	Cc1cc[c]cc1 + FC(F)(F)C1[CH]CC1	104.7
C-C	[CH3] + FC(F)(F)C1CCC1c1cc[c]cc1	103.5
C-C	Cc1ccc(C2[CH]CC2)cc1 + F[C](F)F	102.8
C-H	Cc1ccc(C2CC[C]2C(F)(F)F)cc1 + [H]	102.2
C-H	Cc1ccc(C2C[CH]C2C(F)(F)F)cc1 + [H]	101.2
C-H	Cc1ccc(C2[CH]CC2C(F)(F)F)cc1 + [H]	100.5
C-H	[CH2]c1ccc(C2CCC2C(F)(F)F)cc1 + [H]	90.7
C-H	Cc1ccc([C]2CCC2C(F)(F)F)cc1 + [H]	87.2

### Cc1ccc(C2CCC2C=O)cc1

bond	radicals formed	bond dissociation enthalpy (kcal/mol)
C-H	Cc1[c]cc(C2CCC2C=O)cc1 + [H]	112.5
C-H	Cc1c[c]c(C2CCC2C=O)cc1 + [H]	111.9
C-C	Cc1cc[c]cc1 + O=CC1[CH]CC1	104.3
C-C	[CH3] + O=CC1CCC1c1cc[c]cc1	103.5
C-H	Cc1ccc(C2C[CH]C2C=O)cc1 + [H]	101.4
C-H	Cc1ccc(C2[CH]CC2C=O)cc1 + [H]	100.4
C-H	Cc1ccc(C2CC[C]2C=O)cc1 + [H]	90.0
C-H	[CH2]c1ccc(C2CCC2C=O)cc1 + [H]	89.3
C-H	Cc1ccc(C2CCC2[C]=O)cc1 + [H]	89.1
C-H	Cc1ccc([C]2CCC2C=O)cc1 + [H]	86.4
C-C	Cc1ccc(C2[CH]CC2)cc1 + [CH]=O	84.9

### Cc1ccc(C2CCC2CCO)cc1

bond	radicals formed	bond dissociation enthalpy (kcal/mol)
C-H	Cc1[c]cc(C2CCC2CCO)cc1 + [H]	112.5
C-H	Cc1c[c]c(C2CCC2CCO)cc1 + [H]	111.9
C-C	Cc1cc[c]cc1 + OCCC1[CH]CC1	106.9
O-H	Cc1ccc(C2CCC2CC[O])cc1 + [H]	106.9
C-C	[CH3] + OCCC1CCC1c1cc[c]cc1	103.6
C-H	Cc1ccc(C2C[CH]C2CCO)cc1 + [H]	100.7
C-H	Cc1ccc(C2[CH]CC2CCO)cc1 + [H]	100.7
C-H	Cc1ccc(C2CCC2[CH]CO)cc1 + [H]	98.4
C-H	Cc1ccc(C2CC[C]2CCO)cc1 + [H]	98.3
C-O	[CH2]CC1CCC1c1ccc(C)cc1 + [OH]	95.4
C-H	Cc1ccc(C2CCC2C[CH]O)cc1 + [H]	95.2
C-C	Cc1ccc(C2[CH]CC2)cc1 + [CH2]CO	92.8
C-H	[CH2]c1ccc(C2CCC2CCO)cc1 + [H]	89.3
C-H	Cc1ccc([C]2CCC2CCO)cc1 + [H]	88.6
C-C	[CH2]C1CCC1c1ccc(C)cc1 + [CH2]O	87.0

### Cc1ccc(C2CCC2CCl)cc1

bond	radicals formed	bond dissociation enthalpy (kcal/mol)
C-H	Cc1[c]cc(C2CCC2CCl)cc1 + [H]	112.3
C-H	Cc1c[c]c(C2CCC2CCl)cc1 + [H]	111.7
C-C	Cc1cc[c]cc1 + ClCC1[CH]CC1	104.8
C-C	[CH3] + ClCC1CCC1c1cc[c]cc1	103.4
C-H	Cc1ccc(C2C[CH]C2CCl)cc1 + [H]	101.1
C-H	Cc1ccc(C2[CH]CC2CCl)cc1 + [H]	100.5
C-H	Cc1ccc(C2CC[C]2CCl)cc1 + [H]	97.2
C-H	Cc1ccc(C2CCC2[CH]Cl)cc1 + [H]	96.3
C-C	Cc1ccc(C2[CH]CC2)cc1 + [CH2]Cl	90.8
C-H	[CH2]c1ccc(C2CCC2CCl)cc1 + [H]	89.3
C-H	Cc1ccc([C]2CCC2CCl)cc1 + [H]	86.8
C-Cl	[CH2]C1CCC1c1ccc(C)cc1 + [Cl]	84.3